**Computed reaction thermochemistry (gas phase, 298.15 K, ±0.03 eV)**

| reaction | type | ΔH (eV) |
| --- | --- | --- |
| OCC(O)C=CB(O)O + hydrogen chloride (Cl) → OB(O)C=CC(O)CCl + water (O) | reverse of the exchange of chlorine for hydroxyl | -0.250 |
| OB(O)C(O)CC(O)CCl → OB(O)C=CC(O)CCl + water (O) | reverse of the addition of water to the C=C bond | 0.436 |